## Heats of reaction (calculated, gas phase, 298.15 K, from a machine-learned potential, ±3 kJ/mol)

reaction	type	ΔH (kJ/mol)
CC(=O)CN=CCCN + hydroxylamine, NO -> CC(CN=CCCN)=NO + water, O	oxime formation	-40
CC(=O)CN=CCCN + chlorine, ClCl -> CC(=O)CN=CCC(N)Cl + hydrogen chloride, Cl	chlorination of a saturated carbon	-149
CC(=O)CN=CCCN + chlorine, ClCl -> CC(=O)CN=CC(Cl)CN + hydrogen chloride, Cl	chlorination of a saturated carbon	-122
CC(=O)CN=CCCN + hydrogen, [H][H] -> CC(=O)CNCCCN	hydrogenation of the C=N bond	-81
NCOC(=O)CC(=O)O + water, O -> NCO + malonic acid, O=C(O)CC(=O)O	hydrolysis of the C(=O)-O bond	20
NCOC(=O)CC(=O)O + methane, C -> propionic acid, CCC(=O)O + NCOC=O	exchange of groups with methane	28
NCOC(=O)CC(=O)O + methanol, CO -> COC(=O)CC(=O)OCN + water, O	esterification with methanol	-18
NCOC(=O)CC(=O)O + methane, C -> acetic acid, CC(=O)O + CC(=O)OCN	exchange of groups with methane	-1
C1CC2CSCCC2N1 + chlorine, ClCl -> ClC1CC2NCCC2CS1 + hydrogen chloride, Cl	chlorination of a saturated carbon	-123
C1CC2CSCCC2N1 + hydrogen peroxide, OO -> O=S1CCC2NCCC2C1 + water, O	oxidation of the sulfur atom with hydrogen peroxide	-219
C1CC2CSCCC2N1 + chlorine, ClCl -> ClC12CCNC1CCSC2 + hydrogen chloride, Cl	chlorination of a saturated carbon	-134
C=CN1CCC(SC)C1 + hydrogen bromide, Br -> CSC1CCN(C(C)Br)C1	addition of hydrogen bromide to the C=C bond	-88
C=CN1CCC(SC)C1 + water, O -> CSC1CCN(C(C)O)C1	addition of water to the C=C bond	-47
C=CN1CCC(SC)C1 + chlorine, ClCl -> C=CN1CC(Cl)C(SC)C1 + hydrogen chloride, Cl	chlorination of a saturated carbon	-126
C=CN1CCC(SC)C1 + hydrogen peroxide, OO -> C=CN1CCC(S(C)=O)C1 + water, O	oxidation of the sulfur atom with hydrogen peroxide	-222
N#CCS(=O)(=O)NCO + chlorine, ClCl -> N#CCS(=O)(=O)NC(O)Cl + hydrogen chloride, Cl	chlorination of a saturated carbon	-118
N#CCS(=O)(=O)NCO + methane, C -> acetonitrile, CC#N + CS(=O)(=O)NCO	exchange of groups with methane	-18
N#CCS(=O)(=O)NCO + chlorine, ClCl -> N#CC(Cl)S(=O)(=O)NCO + hydrogen chloride, Cl	chlorination of a saturated carbon	-75
N#CCS(=O)(=O)NCO + water, O -> NC(=O)CS(=O)(=O)NCO	addition of water to the C≡N bond	-98
CSCN(C)C(=O)CO + chlorine, ClCl -> CSCN(C)C(=O)C(O)Cl + hydrogen chloride, Cl	chlorination of a saturated carbon	-135
CSCN(C)C(=O)CO + methane, C -> methanol, CO + CSCN(C)C(C)=O	exchange of groups with methane	31
CSCN(C)C(=O)CO + hydrogen peroxide, OO -> CN(CS(C)=O)C(=O)CO + water, O	oxidation of the sulfur atom with hydrogen peroxide	-215
CSCN(C)C(=O)CO + chlorine, ClCl -> CN(CSCCl)C(=O)CO + hydrogen chloride, Cl	chlorination of a saturated carbon	-103
C=Cc1cc(SC)on1 + bromine, BrBr -> CSc1cc(C(Br)CBr)no1	addition of bromine to the C=C bond	-104
C=Cc1cc(SC)on1 + water, O -> CSc1cc(C(C)O)no1	addition of water to the C=C bond	-40
C=Cc1cc(SC)on1 + water, O -> CSc1cc(CCO)no1	addition of water to the C=C bond	-37
C=Cc1cc(SC)on1 + hydrogen bromide, Br -> CSc1cc(C(C)Br)no1	addition of hydrogen bromide to the C=C bond	-66
ON=Cc1cnccn1 + chlorine, ClCl -> ON=Cc1cnc(Cl)cn1 + hydrogen chloride, Cl	chlorination of the aromatic ring	-124
ON=Cc1cnccn1 + hydrogen, [H][H] -> ONCc1cnccn1	hydrogenation of the C=N bond	-57
ON=Cc1cnccn1 + nitric acid, O[N+](=O)[O-] -> O=[N+]([O-])c1cncc(C=NO)n1 + water, O	nitration of the aromatic ring with nitric acid	-109